## Conformers (calculated, isolated molecules, atoms numbered as in the SMILES, hydrogens last, from a machine-learned potential, ±0.004 eV)

### ON/C(=N\c1cccc2nnoc12)n1ncnn1

conformer,shape,relative energy (eV)
1,H19-O1-N2-C3 111°; O1-N2-C3-N4 -29°; C3-N4-C5-C6 144°; N2-C3-N14-N15 -24°,0.000
2,H19-O1-N2-C3 104°; O1-N2-C3-N4 -37°; C3-N4-C5-C6 -63°; N2-C3-N14-N15 158°,0.063
3,H19-O1-N2-C3 -102°; O1-N2-C3-N4 37°; C3-N4-C5-C6 62°; N2-C3-N14-N15 24°,0.078
4,H19-O1-N2-C3 98°; O1-N2-C3-N4 142°; C3-N4-C5-C6 -78°; N2-C3-N14-N15 -26°,0.124

### CSCCS

conformer,shape,relative energy (eV)
1,C1-S2-C3-C4 -68°; S2-C3-C4-S5 -65°; C3-C4-S5-H13 52°,0.000
2,C1-S2-C3-C4 -72°; S2-C3-C4-S5 179°; C3-C4-S5-H13 65°,0.013
3,C1-S2-C3-C4 73°; S2-C3-C4-S5 178°; C3-C4-S5-H13 65°,0.018
4,C1-S2-C3-C4 -104°; S2-C3-C4-S5 63°; C3-C4-S5-H13 -64°,0.036
5,C1-S2-C3-C4 -179°; S2-C3-C4-S5 179°; C3-C4-S5-H13 68°,0.043

### C1CC[C@@]2(CNc3nnn[nH]3)CNCN[C@@H]2C1

conformer,shape,relative energy (eV)
1,C3-C4-C5-N6 66°; C4-C5-N6-C7 109°; C5-N6-C7-N8 152°; C5 on C4 axial; C12 on C4 equatorial; N15 on C16 equatorial; C3 on C4 equatorial; C5 on C4 axial; C17 on C16 equatorial; hydrogen bond N11-H···N13 1.92 Å,0.000
2,C3-C4-C5-N6 140°; C4-C5-N6-C7 108°; C5-N6-C7-N8 142°; C5 on C4 axial; C12 on C4 equatorial; N15 on C16 equatorial; C3 on C4 equatorial; C5 on C4 axial; C17 on C16 equatorial; hydrogen bond N11-H···N15 1.86 Å,0.102
3,C3-C4-C5-N6 -174°; C4-C5-N6-C7 171°; C5-N6-C7-N8 14°; C5 on C4 axial; C12 on C4 equatorial; N15 on C16 equatorial; C3 on C4 equatorial; C5 on C4 axial; C17 on C16 equatorial; hydrogen bond N6-H···N15 1.97 Å,0.130
4,C3-C4-C5-N6 178°; C4-C5-N6-C7 -176°; C5-N6-C7-N8 -16°; C5 on C4 axial; C12 on C4 equatorial; N15 on C16 equatorial; C3 on C4 equatorial; C5 on C4 axial; C17 on C16 equatorial; hydrogen bond N6-H···N13 1.99 Å,0.140

### C1CC[C@@]2(CNc3nnn[nH]3)CNCN[C@H]2C1

conformer,shape,relative energy (eV)
1,C3-C4-C5-N6 64°; C4-C5-N6-C7 109°; C5-N6-C7-N8 154°; C5 on C4 equatorial; C12 on C4 axial; N15 on C16 equatorial; C3 on C4 equatorial; C5 on C4 axial; C17 on C16 axial; hydrogen bond N11-H···N13 1.94 Å,0.000
2,C3-C4-C5-N6 145°; C4-C5-N6-C7 107°; C5-N6-C7-N8 137°; C5 on C4 equatorial; C12 on C4 axial; N15 on C16 equatorial; C3 on C4 equatorial; C5 on C4 axial; C17 on C16 axial; hydrogen bond N11-H···N15 1.82 Å,0.097
3,C3-C4-C5-N6 -179°; C4-C5-N6-C7 173°; C5-N6-C7-N8 13°; C5 on C4 equatorial; C12 on C4 axial; N15 on C16 equatorial; C3 on C4 equatorial; C5 on C4 axial; C17 on C16 axial; hydrogen bond N6-H···N15 2.00 Å,0.122
4,C3-C4-C5-N6 -68°; C4-C5-N6-C7 -105°; C5-N6-C7-N8 -153°; hydrogen bond N11-H···N15 1.93 Å,0.166
5,C3-C4-C5-N6 64°; C4-C5-N6-C7 170°; C5-N6-C7-N8 158°; C5 on C4 equatorial; C12 on C4 axial; N15 on C16 equatorial; C3 on C4 equatorial; C5 on C4 axial; C17 on C16 axial,0.239

### O=C1N[C@@H](C(F)(F)F)[C@@H]1CF

conformer,shape,relative energy (eV)
1,N3-C4-C5-F6 55°; C4-C9-C10-F11 -44°,0.000
2,N3-C4-C5-F6 54°; C4-C9-C10-F11 -176°,0.128

### O=C1N[C@@H](C(F)(F)F)[C@H]1CF

conformer,shape,relative energy (eV)
1,N3-C4-C5-F6 171°; C4-C9-C10-F11 -80°,0.000
2,N3-C4-C5-F6 54°; C4-C9-C10-F11 -170°,0.055
3,N3-C4-C5-F6 38°; C4-C9-C10-F11 57°,0.080